Geometry and vibrations, calculated (gas phase, Å, at the energy minimum):

**NC[C@@H](N)Br, C2H7BrN2**

12
C2H7BrN2
N 1.1416 -0.2456 1.1293
H -0.8985 -1.4574 -0.0500
H 1.6384 0.2311 1.8639
C -0.7790 -0.4056 -0.3144
H 0.0838 0.6138 -1.8499
Br -0.1231 2.2844 0.4460
N 0.1037 -0.3240 -1.4702
H 1.6900 -0.3036 0.2823
C -0.1276 0.2694 0.8734
H -1.7687 0.0286 -0.4687
H -0.2020 -0.9555 -2.1958
H -0.7585 0.2644 1.7541

Vibrational wavenumbers, cm⁻¹: 139, 228, 273, 298, 322, 442, 504, 652, 785, 867, 898, 993, 1068, 1128, 1193, 1217, 1276, 1355, 1419, 1448, 1501, 1648, 1652, 3033, 3085, 3156, 3513, 3534, 3606, 3645
Zero-point energy: 2.782 eV
Entropy at 298.15 K (vibrations below 60 cm^-1 counted as 60): 334.2 J/(mol K)
Rotational constants (GHz): 4.927, 2.000, 1.654

**NC[C@@H](N)CBr, C3H9BrN2**

15
C3H9BrN2
H -2.4707 -0.3283 0.4340
H 1.4160 -1.6995 -0.6161
H 0.1507 -0.0955 1.6933
N 0.2920 1.4818 -0.3586
H -0.5212 -0.2832 -1.2557
C -0.4760 -0.4457 0.8725
C 0.1362 0.0404 -0.4352
H 0.5602 1.8602 -1.2574
H -2.1337 0.0254 1.9822
N -1.8051 0.1406 1.0341
C 1.4838 -0.6160 -0.6290
H -0.4772 -1.5411 0.8869
H 2.1978 -0.2623 0.1086
Br 2.2443 -0.1642 -2.3651
H -0.5970 1.8873 -0.0945

Vibrational wavenumbers, cm⁻¹: 89, 138, 169, 235, 254, 322, 371, 466, 518, 678, 829, 847, 897, 937, 985, 1034, 1093, 1114, 1180, 1222, 1247, 1287, 1328, 1380, 1408, 1438, 1470, 1505, 1641, 1661, 2954, 2997, 3086, 3096, 3169, 3504, 3511, 3592, 3599
Zero-point energy: 3.549 eV
Entropy at 298.15 K (vibrations below 60 cm^-1 counted as 60): 365.2 J/(mol K)
Rotational constants (GHz): 7.328, 0.863, 0.813

**NC[C@@H](N)CC1CCC1, C7H16N2**

25
C7H16N2
N 1.1559 -0.9690 2.2983
N 0.5166 1.6591 2.8928
H -1.3611 0.5415 -0.6745
H -0.0671 -0.2866 -4.0346
C -0.1111 -0.9717 0.2221
H 1.8614 -0.4659 2.8219
H -2.2498 -1.1500 -2.2522
H -0.4576 1.7032 1.0582
C 0.3988 0.4453 -1.9396
C -0.5283 0.0586 -3.1124
H 1.3218 -0.1368 -1.9608
H -0.9384 -1.4573 0.7478
C -0.2091 0.9697 1.8251
H 0.0680 2.5369 3.1122
H 0.5481 -1.7706 -0.1358
H 1.4855 0.3815 0.6832
C 0.6630 -0.1160 1.2137
H 0.4808 1.1021 3.7364
H -1.1431 0.5094 2.1694
H -1.2262 0.8617 -3.3434
H 1.6141 -1.7843 1.9116
H -0.6690 -1.9573 -2.2745
C -1.1750 -0.9947 -2.1866
C -0.6238 -0.2049 -0.9777
H 0.6459 1.4961 -1.8003

Vibrational wavenumbers, cm⁻¹: 48, 81, 114, 151, 171, 204, 269, 330, 338, 360, 426, 469, 541, 638, 775, 792, 825, 864, 892, 903, 914, 938, 960, 985, 1008, 1024, 1071, 1079, 1109, 1139, 1184, 1188, 1208, 1231, 1249, 1258, 1266, 1272, 1284, 1296, 1328, 1343, 1384, 1389, 1419, 1447, 1482, 1489, 1493, 1498, 1518, 1643, 1670, 2974, 2990, 3002, 3042, 3047, 3052, 3061, 3067, 3088, 3108, 3113, 3130, 3496, 3513, 3579, 3597
Zero-point energy: 6.312 eV
Entropy at 298.15 K (vibrations below 60 cm^-1 counted as 60): 414.3 J/(mol K)
Rotational constants (GHz): 3.361, 0.771, 0.706

**NC[C@@H](N)C[N+](=O)[O-], C3H9N3O2**

17
C3H9N3O2
H -1.8930 -1.4760 -1.2052
H -1.1185 1.8796 -0.7640
C 0.6561 -1.0054 -0.0241
O 1.4996 1.8620 0.9078
H -1.8577 -1.0527 0.3682
O 1.2941 2.3059 -1.2049
H -0.1724 -0.0856 -1.7777
C -0.4822 1.2560 -0.1473
H -0.8217 1.2400 0.8832
N -1.7610 -0.6955 -0.5767
C -0.4141 -0.1604 -0.7169
H 0.7821 -0.3066 1.8906
H 1.6517 -0.6060 -0.2433
H 0.7849 -1.9265 1.8007
H 0.6088 -2.0065 -0.4523
N 0.3708 -1.0948 1.4067
N 0.8725 1.8727 -0.1449

Vibrational wavenumbers, cm⁻¹: 55, 98, 153, 190, 259, 273, 328, 364, 404, 485, 614, 660, 761, 822, 876, 897, 948, 954, 999, 1039, 1105, 1137, 1191, 1221, 1260, 1334, 1351, 1378, 1412, 1416, 1434, 1482, 1508, 1604, 1659, 1672, 3011, 3077, 3087, 3118, 3194, 3484, 3514, 3584, 3603
Zero-point energy: 3.906 eV
Entropy at 298.15 K (vibrations below 60 cm^-1 counted as 60): 380.9 J/(mol K)
Rotational constants (GHz): 3.094, 1.558, 1.237